## Electron affinities of radicals, computed (isolated molecules, 298.15 K, ±1.9 kJ/mol)

radical: anion, electron affinity (kJ/mol)
CC1CC(=O)N([NH])C1: CC1CC(=O)N([NH-])C1, 88.6
CC(C)C1[N]C1O: CC(C)C1[N-]C1O, 148.8
C[Si](C)(C)CC([NH])O: C[Si](C)(C)CC([NH-])O, 156.6
CC1[CH]C(=O)N(N)C1: CC1[CH-]C(=O)N(N)C1, 161.5
C=C([O])CP(C)C: C=C([O-])CP(C)C, 197.4
C[Si](C)(C)CC(N)[O]: C[Si](C)(C)CC(N)[O-], 210.9
[C]#CCCC[N+](=O)[O-]: [C-]#CCCC[N+](=O)[O-], 320.3